Computed enthalpies of isomers of C18H29N3O2S (isolated molecules, 298.15 K, machine-learned potential, ±4 kJ/mol):

isomer: enthalpy above the lowest of these (kJ/mol)
- C(=N/[C@H]1CC[C@H]2CCCN[C@H]2SC1)/N1CO[C@@]23CCC[C@@H]2OC[C@@H]13: 141.6
- O=C(N[C@]12CC[C@H]1CCN2)N[C@@]12CCC[C@H]1[C@@H]1OCCC[C@H]1CS2: 1.0
- C=C(CC)CN(CNC[C@H]1CC[C@@H]2CCOC[C@H]2S1)c1cnco1: 160.3
- CS(=O)(=O)[C@H]1CCCNC[C@H]1CCc1nncc2c1CCCCC2: 111.2
- C=C[C@H]1[C@@H](C(=O)N[C@H]2C[C@H]3CCNC[C@H]32)NC[C@]2(OC)SCC[C@H]12: 140.2
- CC(C)N1C[C@H](S[C@H]2CC[C@@H]3CCC[C@@H](C#N)[C@H]3C2)[C@H]([N+](=O)[O-])C1: 228.2
- C#C[C@H]1CCCO[C@](C(=O)N[C@@H]2CC[C@H]3SC[C@@]23N)(C(C)(C)C)N1: 177.8
- NC[C@H]1C[C@H](S(=O)(=O)Nc2ccccc2)CCN[C@H]2CCCC[C@@H]12: 0.0